Reaction enthalpies from bond strengths (computed, isolated molecules, 298.15 K, bond dissociation enthalpies in kcal/mol, machine-learned potential, ±0.5 kcal/mol):

COCC(O)CN + S -> COCS + NCCO
Broken: C-C in COCC(O)CN 82.5, S-H in S 90.9
Formed: C-S in COCS 72.4, C-H in NCCO 93.8
ΔH = 173.4 - 166.2 = 7.2 kcal/mol